Computed conformers (isolated molecules, atoms numbered as in the SMILES, hydrogens last, ±0.1 kcal/mol)

CC#C/C=C\C=C\OC(F)(F)F

| conformer | shape | ΔE (kcal/mol) |
| --- | --- | --- |
| 1 | C4-C5-C6-C7 -180°; C6-C7-O8-C9 -180°; C7-O8-C9-F10 -180° | 0.00 |
| 2 | C4-C5-C6-C7 -180°; C6-C7-O8-C9 1°; C7-O8-C9-F10 61° | 1.12 |
| 3 | C4-C5-C6-C7 -2°; C6-C7-O8-C9 179°; C7-O8-C9-F10 -180° | 2.20 |
| 4 | C4-C5-C6-C7 -8°; C6-C7-O8-C9 0°; C7-O8-C9-F10 61° | 4.24 |

CC#C/C=C/C=C\Oc1ccccc1

| conformer | shape | ΔE (kcal/mol) |
| --- | --- | --- |
| 1 | C4-C5-C6-C7 179°; C6-C7-O8-C9 152°; C7-O8-C9-C10 153° | 0.00 |
| 2 | C4-C5-C6-C7 179°; C6-C7-O8-C9 154°; C7-O8-C9-C10 151° | 0.00 |
| 3 | C4-C5-C6-C7 -179°; C6-C7-O8-C9 -153°; C7-O8-C9-C10 29° | 0.00 |
| 4 | C4-C5-C6-C7 -179°; C6-C7-O8-C9 -154°; C7-O8-C9-C10 -151° | 0.00 |
| 5 | C4-C5-C6-C7 -178°; C6-C7-O8-C9 -157°; C7-O8-C9-C10 -151° | 0.02 |

CC#C/C=C\C=C\Oc1ccccc1

| conformer | shape | ΔE (kcal/mol) |
| --- | --- | --- |
| 1 | C4-C5-C6-C7 -180°; C6-C7-O8-C9 154°; C7-O8-C9-C10 -30° | 0.00 |
| 2 | C4-C5-C6-C7 180°; C6-C7-O8-C9 152°; C7-O8-C9-C10 -29° | 0.01 |
| 3 | C4-C5-C6-C7 180°; C6-C7-O8-C9 2°; C7-O8-C9-C10 -98° | 0.23 |
| 4 | C4-C5-C6-C7 -15°; C6-C7-O8-C9 -157°; C7-O8-C9-C10 29° | 1.83 |
| 5 | C4-C5-C6-C7 22°; C6-C7-O8-C9 156°; C7-O8-C9-C10 -27° | 1.86 |

CC#C/C=C/C=C/P(C)C

| conformer | shape | ΔE (kcal/mol) |
| --- | --- | --- |
| 1 | C4-C5-C6-C7 180°; C6-C7-P8-C9 -131° | 0.00 |
| 2 | C4-C5-C6-C7 -180°; C6-C7-P8-C9 -50° | 2.84 |
| 3 | C4-C5-C6-C7 28°; C6-C7-P8-C9 126° | 3.12 |
| 4 | C4-C5-C6-C7 -27°; C6-C7-P8-C9 135° | 3.13 |
| 5 | C4-C5-C6-C7 -29°; C6-C7-P8-C9 47° | 6.17 |

CC#C/C=C\C=C\P(C)C

| conformer | shape | ΔE (kcal/mol) |
| --- | --- | --- |
| 1 | C4-C5-C6-C7 177°; C6-C7-P8-C9 74° | 0.00 |
| 2 | C4-C5-C6-C7 180°; C6-C7-P8-C9 51° | 1.24 |
| 3 | C4-C5-C6-C7 18°; C6-C7-P8-C9 130° | 1.77 |
| 4 | C4-C5-C6-C7 7°; C6-C7-P8-C9 -132° | 1.78 |
| 5 | C4-C5-C6-C7 -14°; C6-C7-P8-C9 121° | 1.90 |

CC#C/C=C/C=C/[S@@](C)=O

| conformer | shape | ΔE (kcal/mol) |
| --- | --- | --- |
| 1 | C4-C5-C6-C7 -179°; C6-C7-S8-C9 -119° | 0.00 |
| 2 | C4-C5-C6-C7 179°; C6-C7-S8-C9 121° | 1.57 |
| 3 | C4-C5-C6-C7 29°; C6-C7-S8-C9 -118° | 3.03 |
| 4 | C4-C5-C6-C7 27°; C6-C7-S8-C9 119° | 4.57 |
| 5 | C4-C5-C6-C7 -28°; C6-C7-S8-C9 123° | 4.66 |